Reaction enthalpies from bond strengths (computed, isolated molecules, 298.15 K, bond dissociation enthalpies in kcal/mol, ±0.5 kcal/mol)

CN(C)CC(O)CS + F (hydrogen fluoride) -> CN(C)CC(O)CF + S (hydrogen sulfide)
Broken: C-S in CN(C)CC(O)CS 76.4, F-H in F (hydrogen fluoride) 136.3
Formed: C-F in CN(C)CC(O)CF 112.9, S-H in S (hydrogen sulfide) 90.9
ΔH = 212.7 - 203.8 = 8.9 kcal/mol

CCC=O (propanal) + N (ammonia) -> CCC(N)=O + [H][H] (hydrogen)
Broken: C-H in CCC=O (propanal) 89.3, N-H in N (ammonia) 107.2
Formed: C-N in CCC(N)=O 98.1, H-H in [H][H] (hydrogen) 104.1
ΔH = 196.5 - 202.2 = -5.7 kcal/mol

C#CCNCCl + CCl (chloromethane) -> C#CC (propyne) + ClCNCCl
Broken: C-C in C#CCNCCl 117.3, C-Cl in CCl (chloromethane) 83.6
Formed: C-C in C#CC (propyne) 126.2, C-Cl in ClCNCCl 78.4
ΔH = 200.9 - 204.6 = -3.7 kcal/mol

C#CCOCNC(C)=O + CCl (chloromethane) -> CCOCNC(C)=O + C#CCl (chloroacetylene)
Broken: C-C in C#CCOCNC(C)=O 120.5, C-Cl in CCl (chloromethane) 83.6
Formed: C-C in CCOCNC(C)=O 89.2, C-Cl in C#CCl (chloroacetylene) 109.6
ΔH = 204.1 - 198.8 = 5.3 kcal/mol